Computed reaction thermochemistry (isolated molecules, 298.15 K, machine-learned potential, ±3 kJ/mol)

reaction	type	heat of reaction (kJ/mol)	Gibbs energy of reaction (kJ/mol)
O=[N+]([O-])CNS(=O)(=O)c1cccc(S)c1 + ClCl (chlorine) → O=[N+]([O-])CNS(=O)(=O)c1cccc(S)c1Cl + Cl (hydrogen chloride)	chlorination of the aromatic ring	-109	-104
O=[N+]([O-])CNS(=O)(=O)c1cccc(S)c1 + O[N+](=O)[O-] (nitric acid) → O=[N+]([O-])CNS(=O)(=O)c1ccc([N+](=O)[O-])c(S)c1 + O (water)	nitration of the aromatic ring with nitric acid	-94	-87
O=[N+]([O-])CNS(=O)(=O)c1cccc(S)c1 + 3 [H][H] (hydrogen) → NCNS(=O)(=O)c1cccc(S)c1 + 2 O (water)	reduction of the nitro group with hydrogen	-440	-429
O=[N+]([O-])CNS(=O)(=O)c1cccc(S)c1 + O[N+](=O)[O-] (nitric acid) → O=[N+]([O-])CNS(=O)(=O)c1cccc(S)c1[N+](=O)[O-] + O (water)	nitration of the aromatic ring with nitric acid	-95	-84
CC(=O)Cc1cc(B(O)O)on1 + [H][H] (hydrogen) → CC(O)Cc1cc(B(O)O)on1	hydrogenation of the C=O bond	-63	-25
CC(=O)Cc1cc(B(O)O)on1 + CO (methanol) → COC(C)(O)Cc1cc(B(O)O)on1	addition of methanol to the carbonyl group	-48	11
CC(=O)Cc1cc(B(O)O)on1 + C (methane) → CC(C)=O (acetone) + Cc1cc(B(O)O)on1	exchange of groups with methane	4	-7
CC(=O)Cc1cc(B(O)O)on1 + O (water) → CC(O)(O)Cc1cc(B(O)O)on1	hydration of the carbonyl group	-28	23
CN1CCc2ccccc21 + ClCl (chlorine) → CN1c2ccccc2CC1Cl + Cl (hydrogen chloride)	chlorination of a saturated carbon	-148	-146
CN1CCc2ccccc21 + O[N+](=O)[O-] (nitric acid) → CN1CCc2cc([N+](=O)[O-])ccc21 + O (water)	nitration of the aromatic ring with nitric acid	-139	-134
CN1CCc2ccccc21 + O[N+](=O)[O-] (nitric acid) → CN1CCc2ccc([N+](=O)[O-])cc21 + O (water)	nitration of the aromatic ring with nitric acid	-134	-128
CN1CCc2ccccc21 + ClCl (chlorine) → CN1CC(Cl)c2ccccc21 + Cl (hydrogen chloride)	chlorination of a saturated carbon	-125	-124
N#Cc1cccc(NC(=O)NC#CC2CC2)c1 + [H][H] (hydrogen) → N#Cc1cccc(NC(=O)NC=CC2CC2)c1	hydrogenation of the C#C bond to C=C	-184	-145
N#Cc1cccc(NC(=O)NC#CC2CC2)c1 + O (water) → N#Cc1cccc(NC(=O)O)c1 + NC#CC1CC1	hydrolysis of the C(=O)-N bond	15	6
N#Cc1cccc(NC(=O)NC#CC2CC2)c1 + ClCl (chlorine) → N#Cc1cccc(NC(=O)NC#CC2(Cl)CC2)c1 + Cl (hydrogen chloride)	chlorination of a saturated carbon	-110	-106
N#Cc1cccc(NC(=O)NC#CC2CC2)c1 + C (methane) → C#CNC(=O)Nc1cccc(C#N)c1 + CC1CC1 (methylcyclopropane)	exchange of groups with methane	33	24
CSC(C)(N)C#N + ClCl (chlorine) → CSC(N)(C#N)CCl + Cl (hydrogen chloride)	chlorination of a saturated carbon	-111	-108
CSC(C)(N)C#N + OO (hydrogen peroxide) → CS(=O)C(C)(N)C#N + O (water)	oxidation of the sulfur atom with hydrogen peroxide	-224	-217
CSC(C)(N)C#N + C (methane) → C#N (hydrogen cyanide) + CSC(C)(C)N	exchange of groups with methane	22	21
CSC(C)(N)C#N + ClCl (chlorine) → CC(N)(C#N)SCCl + Cl (hydrogen chloride)	chlorination of a saturated carbon	-112	-108
COC(=O)N(O)c1cc2ccccc2cn1 + ClCl (chlorine) → COC(=O)N(O)c1cc2cc(Cl)ccc2cn1 + Cl (hydrogen chloride)	chlorination of the aromatic ring	-122	-120
COC(=O)N(O)c1cc2ccccc2cn1 + O[N+](=O)[O-] (nitric acid) → COC(=O)N(O)c1cc2c([N+](=O)[O-])cccc2cn1 + O (water)	nitration of the aromatic ring with nitric acid	-105	-99
COC(=O)N(O)c1cc2ccccc2cn1 + ClCl (chlorine) → COC(=O)N(O)c1ncc2ccccc2c1Cl + Cl (hydrogen chloride)	chlorination of the aromatic ring	-101	-99
COC(=O)N(O)c1cc2ccccc2cn1 + O (water) → CO (methanol) + O=C(O)N(O)c1cc2ccccc2cn1	hydrolysis of the C(=O)-O bond	-4	-7
COC(=O)C1(F)CCNC1 + ClCl (chlorine) → COC(=O)C1(F)CNCC1Cl + Cl (hydrogen chloride)	chlorination of a saturated carbon	-116	-113
COC(=O)C1(F)CCNC1 + ClCl (chlorine) → COC(=O)C1(F)CCNC1Cl + Cl (hydrogen chloride)	chlorination of a saturated carbon	-129	-127
COC(=O)C1(F)CCNC1 + O (water) → CO (methanol) + O=C(O)C1(F)CCNC1	hydrolysis of the C(=O)-O bond	21	16
COC(=O)C1(F)CCNC1 + C (methane) → CC1(F)CCNC1 + COC=O (methyl formate)	exchange of groups with methane	19	10
C#Cc1nc(C=C)cs1 + Br (hydrogen bromide) → C#Cc1nc(C(C)Br)cs1	addition of hydrogen bromide to the C=C bond	-64	-20
C#Cc1nc(C=C)cs1 + O[N+](=O)[O-] (nitric acid) → C#Cc1nc(C=C)c([N+](=O)[O-])s1 + O (water)	nitration of the aromatic ring with nitric acid	-97	-91
C#Cc1nc(C=C)cs1 + O (water) → C#Cc1nc(C(C)O)cs1	addition of water to the C=C bond	-40	6
C#Cc1nc(C=C)cs1 + ClCl (chlorine) → C#Cc1nc(C=C)c(Cl)s1 + Cl (hydrogen chloride)	chlorination of the aromatic ring	-103	-102
NC(CBr)Cc1ccccc1 + ClCl (chlorine) → NC(CBr)Cc1ccc(Cl)cc1 + Cl (hydrogen chloride)	chlorination of the aromatic ring	-124	-123
NC(CBr)Cc1ccccc1 + Cl (hydrogen chloride) → NC(CCl)Cc1ccccc1 + Br (hydrogen bromide)	exchange of bromine for chlorine	8	6
NC(CBr)Cc1ccccc1 + O[N+](=O)[O-] (nitric acid) → NC(CBr)Cc1ccc([N+](=O)[O-])cc1 + O (water)	nitration of the aromatic ring with nitric acid	-129	-123
NC(CBr)Cc1ccccc1 + ClCl (chlorine) → NC(CBr)Cc1cccc(Cl)c1 + Cl (hydrogen chloride)	chlorination of the aromatic ring	-124	-123
CSc1ccnc(C2CC2)n1 + [H][H] (hydrogen) → CSc1ccnc(C(C)C)n1	opening of the three-membered ring with hydrogen	-148	-115
CSc1ccnc(C2CC2)n1 + O[N+](=O)[O-] (nitric acid) → CSc1nc(C2CC2)ncc1[N+](=O)[O-] + O (water)	nitration of the aromatic ring with nitric acid	-109	-100
CSc1ccnc(C2CC2)n1 + ClCl (chlorine) → ClCSc1ccnc(C2CC2)n1 + Cl (hydrogen chloride)	chlorination of a saturated carbon	-107	-104
CSc1ccnc(C2CC2)n1 + OO (hydrogen peroxide) → CS(=O)c1ccnc(C2CC2)n1 + O (water)	oxidation of the sulfur atom with hydrogen peroxide	-197	-191
C=CCCC(=O)SCCl + O (water) → O=C(CCCCO)SCCl	addition of water to the C=C bond	-35	16
C=CCCC(=O)SCCl + BrBr (bromine) → O=C(CCC(Br)CBr)SCCl	addition of bromine to the C=C bond	-129	-77
C=CCCC(=O)SCCl + C (methane) → C=CCCC + O=CSCCl	exchange of groups with methane	42	32
C=CCCC(=O)SCCl + O (water) → C=CCCC(=O)SCO + Cl (hydrogen chloride)	exchange of chlorine for hydroxyl	1	6